Computed positions (bohr), relaxed positions (bohr), forces (hartree/bohr, ±0.00018) and work on the way back, half of force times distance (hartree), distorted molecules. Atoms in the order of the SMILES, hydrogens last

COC1C=CCC=C1:

atom x y z x0 y0 z0 Fx Fy Fz work
C1 -4.183 -0.800 -1.049 -4.070 -0.878 -1.165 0.0577 -0.0414 -0.0494 0.0077
O2 -2.301 -2.828 -1.607 -2.292 -2.838 -1.544 -0.0025 0.0132 0.0110 0.0003
C3 0.290 -2.124 -0.830 0.222 -2.196 -0.787 -0.0577 -0.0139 0.0073 0.0026
C4 1.210 -0.133 -2.427 1.258 -0.060 -2.331 0.0420 0.0680 0.0272 0.0048
C5 2.252 2.003 -1.370 2.229 2.042 -1.340 -0.0156 -0.0247 -0.0050 -0.0004
C6 2.381 2.536 1.455 2.411 2.508 1.442 -0.0006 -0.0380 -0.0185 0.0006
C7 1.366 0.285 2.963 1.341 0.405 2.994 0.0006 0.0622 0.0519 0.0045
C8 0.342 -1.700 1.943 0.369 -1.696 1.999 -0.0155 -0.0324 0.0035 -0.0002
H9 -5.847 -1.599 -1.740 -5.883 -1.616 -1.782 -0.0307 -0.0083 -0.0015 0.0007
H10 -3.619 0.733 -2.207 -3.603 0.800 -2.273 -0.0010 0.0230 -0.0066 0.0010
H11 -4.052 -0.408 0.834 -4.195 -0.339 0.824 -0.0079 0.0137 0.0504 0.0008
H12 1.302 -3.773 -1.195 1.278 -3.917 -1.220 0.0162 -0.0337 -0.0089 0.0023
H13 1.385 -0.380 -4.409 1.163 -0.296 -4.363 -0.0059 -0.0048 -0.0142 0.0001
H14 3.004 3.474 -2.561 2.948 3.505 -2.577 0.0020 0.0012 -0.0049 0.0000
H15 1.497 4.365 1.722 1.446 4.278 1.913 -0.0037 -0.0001 0.0132 0.0014
H16 4.339 2.604 2.019 4.388 2.825 1.965 0.0105 0.0124 -0.0010 0.0017
H17 1.345 0.548 5.133 1.383 0.631 5.028 0.0017 -0.0064 -0.0383 0.0018
H18 -0.526 -3.166 3.188 -0.389 -3.160 3.212 0.0103 0.0100 -0.0164 0.0005

Sum of the work: 0.0303 hartree. Energy above the relaxed shape: 0.0311 hartree

C=C[C@H]1C(=O)NC(=O)[C@H]1C=O:

atom x y z x0 y0 z0 Fx Fy Fz work
C1 -2.241 -3.602 -1.969 -2.297 -3.481 -1.757 0.0734 0.1465 0.1513 0.0228
C2 -2.557 -0.914 -0.769 -2.616 -1.188 -0.778 0.0597 -0.1817 -0.0383 0.0233
C3 -0.874 -0.129 1.330 -1.087 -0.043 1.339 -0.0798 0.0680 0.0083 0.0115
C4 0.961 -1.929 2.346 0.934 -1.851 2.306 -0.0120 0.0939 -0.0511 0.0048
O5 0.618 -3.781 3.420 0.618 -3.815 3.402 -0.0055 -0.0924 0.0493 0.0011
N6 3.116 -0.769 1.689 3.267 -0.862 1.650 0.1962 -0.0539 0.0043 0.0172
C7 3.460 1.628 0.639 3.167 1.478 0.502 -0.1170 -0.0187 -0.0005 0.0186
O8 5.215 2.675 -0.239 4.940 2.625 -0.347 0.0316 0.0034 0.0004 -0.0045
C9 0.498 2.400 0.513 0.429 2.332 0.530 0.0375 -0.0418 0.0152 0.0003
C10 -0.340 3.299 -2.027 -0.347 3.462 -1.986 0.1093 -0.0909 0.0750 -0.0063
O11 -1.718 4.888 -2.099 -2.013 5.001 -2.162 -0.1461 0.1521 -0.0262 0.0310
H12 -3.408 -4.123 -3.264 -3.490 -4.119 -3.287 -0.0689 -0.0365 -0.0803 0.0037
H13 -0.783 -4.765 -1.002 -0.898 -4.790 -1.047 -0.0153 0.0050 -0.0194 0.0013
H14 -4.147 -0.021 -1.315 -4.081 0.035 -1.522 -0.0456 0.0405 -0.0152 0.0012
H15 -2.257 0.571 2.876 -2.352 0.405 2.902 0.0219 -0.0185 -0.0159 0.0003
H16 5.038 -1.898 1.847 4.902 -1.782 1.978 -0.0724 0.0384 0.0009 0.0072
H17 0.059 3.742 1.935 0.249 3.821 1.943 -0.0003 0.0200 0.0070 0.0008
H18 0.681 2.678 -3.510 0.677 2.777 -3.665 0.0332 -0.0333 -0.0648 0.0033

Sum of the work: 0.1376 hartree. Energy above the relaxed shape: 0.1469 hartree

COC(CC#N)(Cc1cccs1)OC:

atom x y z x0 y0 z0 Fx Fy Fz work
C1 -2.875 3.689 -3.622 -2.853 3.820 -3.467 0.0638 0.1158 0.0561 0.0126
O2 -2.529 3.303 -0.907 -2.624 3.265 -0.851 -0.0219 -0.0275 -0.0021 0.0015
C3 -1.396 0.906 -0.248 -1.382 0.994 -0.273 0.0216 0.0356 -0.1031 0.0030
C4 -1.055 0.971 2.427 -1.269 0.957 2.626 -0.1117 -0.0050 0.0530 0.0173
C5 0.381 2.830 3.520 0.440 2.893 3.598 0.1513 0.1733 0.0834 0.0132
N6 1.788 4.568 4.426 1.833 4.405 4.337 -0.1056 -0.1297 -0.0663 0.0111
C7 1.213 0.957 -1.674 1.245 0.829 -1.469 0.0145 -0.0665 0.1110 0.0159
C8 2.895 -1.404 -0.300 2.845 -1.259 -0.435 0.0435 0.1335 -0.0012 0.0087
C9 5.307 -0.943 1.265 4.957 -1.011 1.036 -0.1284 -0.0288 -0.0903 0.0338
C10 5.906 -3.610 1.478 6.057 -3.369 1.711 0.4710 0.5891 0.2697 0.1380
C11 4.842 -5.265 1.074 4.755 -5.366 0.731 -0.3329 -0.5764 -0.1872 0.0757
S12 2.359 -4.333 -0.822 2.186 -4.400 -0.985 -0.0523 -0.0517 -0.0236 0.0082
O13 -2.822 -1.104 -1.289 -2.702 -1.108 -1.211 0.0695 0.0043 -0.0041 0.0040
C14 -5.114 -1.414 -0.322 -5.186 -1.452 -0.258 -0.0751 -0.0422 0.0571 0.0053
H15 -4.053 5.494 -3.559 -4.229 5.335 -3.610 0.0019 -0.0341 -0.0113 0.0028
H16 -0.876 4.688 -4.087 -1.062 4.465 -4.257 -0.0433 -0.0349 -0.0116 0.0089
H17 -3.488 2.175 -4.689 -3.522 2.180 -4.520 -0.0110 -0.0296 -0.0195 -0.0015
H18 -0.873 -0.763 3.299 -0.613 -0.889 3.256 0.0208 -0.0431 0.0114 0.0052
H19 -3.100 1.400 3.336 -3.150 1.307 3.380 0.0339 -0.0034 -0.0228 -0.0012
H20 2.174 2.624 -1.036 2.213 2.616 -1.135 0.0040 0.0101 -0.0036 0.0002
H21 0.997 0.833 -3.581 0.989 0.604 -3.501 -0.0019 -0.0089 -0.0509 -0.0010
H22 5.759 1.091 1.483 5.682 0.806 1.618 0.0155 -0.0276 0.0108 0.0041
H23 7.758 -3.353 2.997 7.729 -3.566 2.862 -0.0350 -0.0307 -0.0426 0.0067
H24 5.252 -7.361 0.699 5.156 -7.352 0.940 -0.0039 0.0350 0.0246 0.0033
H25 -6.042 0.454 -0.257 -6.241 0.319 -0.276 -0.0106 -0.0138 0.0005 0.0020
H26 -6.141 -2.958 -1.393 -6.095 -2.803 -1.504 0.0090 0.0284 0.0018 0.0023
H27 -5.268 -2.399 1.763 -5.159 -2.223 1.654 0.0132 0.0288 -0.0395 0.0054

Sum of the work: 0.3853 hartree. Energy above the relaxed shape: 0.3631 hartree

N#CCCC[C@H](Br)Cc1ccccc1:

atom x y z x0 y0 z0 Fx Fy Fz work
N1 -3.672 0.154 4.642 -3.465 0.163 4.769 0.0646 0.0657 0.0130 0.0078
C2 -2.056 1.743 4.894 -1.876 1.660 4.881 -0.0274 -0.0362 -0.0211 -0.0008
C3 0.143 3.664 4.846 0.152 3.541 4.933 0.0188 0.0026 0.0498 0.0021
C4 0.719 4.951 2.253 0.471 4.877 2.386 -0.0713 0.0156 0.0381 0.0108
C5 0.827 2.989 0.118 0.785 3.079 0.158 -0.0644 0.0780 -0.0093 0.0047
C6 2.708 1.196 0.287 2.809 1.074 0.463 0.0675 -0.0908 0.1181 0.0193
Br7 6.169 2.679 1.146 6.102 2.667 1.108 -0.0129 -0.0028 -0.0092 0.0006
C8 2.984 -0.661 -1.707 3.062 -0.650 -1.833 0.0477 -0.0091 -0.0412 0.0044
C9 0.678 -2.073 -2.251 0.677 -2.146 -2.246 -0.0320 -0.0513 0.0123 0.0019
C10 -0.004 -4.143 -0.720 0.024 -4.082 -0.580 -0.0003 0.0083 0.0152 0.0013
C11 -2.512 -5.409 -0.985 -2.217 -5.418 -0.885 0.2122 0.0054 0.1471 0.0386
C12 -3.823 -4.918 -2.772 -3.835 -4.836 -2.873 -0.1074 0.0945 -0.1771 0.0135
C13 -3.121 -2.867 -4.434 -3.196 -2.921 -4.553 -0.0555 -0.0274 -0.0692 0.0069
C14 -0.985 -1.555 -4.342 -0.955 -1.582 -4.235 0.0501 0.0165 0.0350 0.0024
H15 1.989 2.721 5.500 1.897 2.588 5.474 -0.0322 0.0041 -0.0056 0.0013
H16 -0.236 5.199 6.461 -0.269 4.911 6.409 0.0048 -0.0334 -0.0383 0.0057
H17 2.258 6.332 2.491 2.111 6.111 2.534 0.0018 -0.0176 -0.0057 0.0017
H18 -1.066 6.268 2.258 -1.171 6.070 2.039 0.0296 -0.0232 -0.0239 0.0034
H19 -1.041 1.994 -0.171 -0.992 2.075 -0.164 0.0170 0.0132 0.0059 0.0010
H20 1.195 4.144 -1.508 1.179 4.172 -1.547 -0.0039 0.0039 -0.0204 0.0005
H21 2.476 -0.069 2.189 2.477 -0.064 2.141 0.0015 0.0324 -0.0384 0.0010
H22 3.529 0.485 -3.280 3.489 0.497 -3.491 -0.0004 0.0056 -0.0254 0.0027
H23 4.713 -1.883 -1.535 4.657 -1.921 -1.532 -0.0203 0.0075 0.0111 0.0004
H24 1.335 -4.773 0.879 1.277 -4.548 0.970 -0.0253 0.0121 -0.0269 0.0009
H25 -2.732 -6.703 0.375 -2.701 -6.902 0.430 -0.0206 -0.0511 0.0450 0.0060
H26 -5.573 -5.722 -3.018 -5.580 -5.871 -3.109 -0.0383 -0.0189 -0.0111 0.0020
H27 -4.234 -2.661 -6.290 -4.442 -2.460 -6.105 0.0098 -0.0010 0.0352 0.0021
H28 -0.278 -0.146 -5.661 -0.466 -0.086 -5.539 -0.0130 -0.0026 -0.0030 0.0010

Sum of the work: 0.1433 hartree. Energy above the relaxed shape: 0.1367 hartree

C#CCC(=O)/C(N)=C\C=C:

atom x y z x0 y0 z0 Fx Fy Fz work
C1 -4.379 5.571 1.315 -4.487 5.593 1.271 -0.0074 0.1031 0.0680 0.0000
C2 -4.351 3.811 0.066 -4.283 3.668 0.071 0.0269 -0.1734 -0.0926 0.0131
C3 -3.890 1.261 -1.253 -3.922 1.331 -1.356 -0.0155 0.0583 -0.0632 0.0055
C4 -1.018 0.545 -1.665 -1.117 0.652 -1.541 -0.2007 -0.0357 0.3248 0.0282
O5 0.056 0.954 -3.316 0.001 0.988 -3.511 0.1745 0.0645 -0.2903 0.0246
C6 0.066 -0.418 0.832 0.098 -0.416 0.765 -0.0595 0.0272 -0.0222 -0.0002
N7 -1.435 -0.314 3.064 -1.328 -0.202 2.990 -0.0117 0.0338 -0.0488 0.0031
C8 2.152 -1.641 0.541 2.285 -1.749 0.704 0.0657 -0.0553 0.1187 0.0170
C9 3.759 -2.293 -1.376 3.786 -2.442 -1.472 0.0674 -0.0528 -0.1012 0.0097
C10 6.033 -3.798 -1.270 5.922 -3.792 -1.239 -0.0670 0.0476 0.0300 0.0043
H11 -4.714 7.209 2.287 -4.709 7.303 2.295 -0.0019 0.0278 0.0173 0.0014
H12 -4.989 -0.219 -0.430 -4.950 -0.199 -0.437 -0.0058 -0.0070 0.0053 -0.0002
H13 -4.506 1.696 -3.344 -4.605 1.570 -3.280 0.0030 -0.0156 0.0380 0.0021
H14 -0.464 -0.989 4.460 -0.404 -0.848 4.525 0.0186 -0.0121 0.0352 0.0008
H15 -2.069 1.515 3.396 -2.038 1.541 3.307 0.0068 -0.0220 -0.0004 -0.0002
H16 2.880 -2.466 2.495 2.967 -2.461 2.505 -0.0101 0.0140 -0.0341 -0.0006
H17 3.048 -1.913 -3.377 3.156 -1.834 -3.313 0.0166 -0.0022 0.0298 0.0018
H18 7.122 -4.293 -2.901 7.026 -4.307 -2.875 -0.0011 0.0002 -0.0056 0.0000
H19 6.710 -4.307 0.619 6.604 -4.398 0.592 0.0011 -0.0004 -0.0088 0.0001

Sum of the work: 0.1105 hartree. Energy above the relaxed shape: 0.1059 hartree